**Conformers (computed, isolated molecules, atoms numbered as in the SMILES, hydrogens last, ±0.1 kcal/mol)**

O=C1[C@@H](c2ccc([N+](=O)[O-])cc2)CC[C@@H]1C1CC1

| conformer | shape | relative energy (kcal/mol) |
| --- | --- | --- |
| 1 | C2-C3-C4-C5 124°; C6-C7-N8-O9 -180°; C14-C15-C16-C17 156° | 0.00 |
| 2 | C2-C3-C4-C5 120°; C6-C7-N8-O9 1°; C14-C15-C16-C17 -159° | 0.37 |
| 3 | C2-C3-C4-C5 49°; C6-C7-N8-O9 179°; C14-C15-C16-C17 -159° | 0.41 |
| 4 | C2-C3-C4-C5 47°; C6-C7-N8-O9 180°; C14-C15-C16-C17 -42° | 0.49 |
| 5 | C2-C3-C4-C5 107°; C6-C7-N8-O9 -1°; C14-C15-C16-C17 93° | 0.99 |

O=C(Nc1cccnc1)Nc1ccc2n[nH]nc2c1

| conformer | shape | relative energy (kcal/mol) |
| --- | --- | --- |
| 1 | O1-C2-N3-C4 -1°; C2-N3-C4-C5 -11°; O1-C2-N10-C11 177°; C2-N10-C11-C12 137° | 0.00 |
| 2 | O1-C2-N3-C4 1°; C2-N3-C4-C5 11°; O1-C2-N10-C11 176°; C2-N10-C11-C12 64° | 0.17 |
| 3 | O1-C2-N3-C4 -2°; C2-N3-C4-C5 18°; O1-C2-N10-C11 -1°; C2-N10-C11-C12 -169° | 0.41 |
| 4 | O1-C2-N3-C4 -177°; C2-N3-C4-C5 53°; O1-C2-N10-C11 2°; C2-N10-C11-C12 -172° | 0.98 |
| 5 | O1-C2-N3-C4 0°; C2-N3-C4-C5 0°; O1-C2-N10-C11 -1°; C2-N10-C11-C12 1° | 1.09 |

C=Cc1c(C(F)F)nnc2ccncc12

| conformer | shape | relative energy (kcal/mol) |
| --- | --- | --- |
| 1 | C1-C2-C3-C4 -135°; C3-C4-C5-F6 57° | 0.00 |
| 2 | C1-C2-C3-C4 48°; C3-C4-C5-F6 145° | 2.57 |